## Geometry and vibrations, calculated (gas phase, Å, at the energy minimum)

### CSCC(=O)O[C@@H](C)CC1CCC1, C10H18O2S

Frequencies (harmonic, cm-1): 24, 31, 45, 67, 81, 99, 136, 152, 166, 203, 208, 234, 276, 305, 312, 391, 443, 475, 482, 616, 636, 703, 742, 772, 794, 813, 822, 883, 899, 914, 937, 943, 962, 975, 986, 993, 1016, 1022, 1053, 1130, 1150, 1161, 1162, 1187, 1207, 1235, 1249, 1258, 1265, 1273, 1283, 1302, 1315, 1331, 1362, 1380, 1394, 1414, 1422, 1458, 1473, 1477, 1484, 1491, 1493, 1496, 1508, 1518, 1775, 3022, 3045, 3045, 3048, 3050, 3058, 3068, 3070, 3082, 3082, 3112, 3114, 3125, 3131, 3138, 3140, 3152, 3154
Zero-point energy: 705.2 kJ/mol
Entropy at 298.15 K (vibrations below 60 cm^-1 counted as 60): 522.5 J/(mol K)
Rotational constants (GHz): 1.491, 0.291, 0.279

31
CSCC(=O)O[C@@H](C)CC1CCC1 C10H18O2S
C -3.28 -2.90 -2.34
S -3.63 -1.25 -1.69
C -2.71 -1.34 -0.13
C -1.24 -1.33 -0.41
O -0.58 -2.32 -0.62
O -0.75 -0.08 -0.43
C 0.64 0.06 -0.81
C 0.75 0.00 -2.32
C 1.09 1.39 -0.24
C 1.03 1.44 1.27
C 1.68 2.63 2.01
C 2.12 1.64 3.11
C 1.95 0.50 2.09
H -3.77 -2.95 -3.31
H -2.21 -3.06 -2.45
H -3.70 -3.66 -1.69
H -3.01 -0.47 0.44
H -2.98 -2.25 0.40
H 1.19 -0.76 -0.36
H 0.40 -0.96 -2.69
H 1.78 0.13 -2.62
H 0.15 0.80 -2.77
H 0.49 2.19 -0.67
H 2.12 1.55 -0.56
H -0.00 1.32 1.61
H 2.54 3.00 1.45
H 1.04 3.47 2.29
H 3.10 1.78 3.56
H 1.37 1.58 3.90
H 1.55 -0.45 2.43
H 2.88 0.32 1.55

### CSCC(=O)O[C@@H](C)CSC, C7H14O2S2

Frequencies (harmonic, cm-1): 39, 57, 82, 89, 111, 126, 148, 168, 188, 203, 214, 236, 279, 285, 333, 417, 457, 480, 594, 703, 722, 739, 782, 812, 815, 874, 906, 928, 978, 984, 990, 994, 1022, 1076, 1139, 1162, 1163, 1244, 1258, 1281, 1317, 1358, 1361, 1379, 1399, 1418, 1451, 1456, 1472, 1475, 1487, 1496, 1502, 1506, 1778, 3038, 3042, 3046, 3047, 3080, 3094, 3108, 3131, 3132, 3136, 3141, 3145, 3149, 3150
Zero-point energy: 540.5 kJ/mol
Entropy at 298.15 K (vibrations below 60 cm^-1 counted as 60): 498.4 J/(mol K)
Rotational constants (GHz): 1.036, 0.621, 0.487

25
CSCC(=O)O[C@@H](C)CSC C7H14O2S2
C -2.35 -2.28 -0.70
S -0.72 -2.82 -1.26
C 0.20 -2.63 0.28
C 0.26 -1.18 0.71
O -0.48 -0.69 1.52
O 1.24 -0.53 0.06
C 1.33 0.89 0.27
C 2.80 1.21 0.45
C 0.75 1.61 -0.94
S -0.99 1.30 -1.26
C -1.72 2.10 0.18
H -2.33 -1.23 -0.43
H -3.02 -2.42 -1.55
H -2.69 -2.88 0.14
H 1.20 -3.00 0.08
H -0.27 -3.20 1.08
H 0.77 1.14 1.17
H 3.36 0.91 -0.44
H 2.94 2.28 0.60
H 3.20 0.69 1.31
H 1.28 1.28 -1.83
H 0.91 2.68 -0.82
H -1.39 3.13 0.26
H -1.49 1.54 1.09
H -2.80 2.09 0.03

### CSC[C@@H](C)OC(=O)CBr, C6H11BrO2S

Frequencies (harmonic, cm-1): 25, 37, 76, 89, 124, 135, 185, 200, 224, 236, 271, 329, 415, 454, 481, 555, 669, 722, 768, 783, 823, 879, 921, 933, 980, 993, 999, 1073, 1136, 1139, 1163, 1238, 1249, 1281, 1324, 1360, 1383, 1398, 1420, 1453, 1472, 1476, 1496, 1501, 1506, 1792, 3041, 3045, 3048, 3096, 3110, 3127, 3131, 3136, 3137, 3150, 3210
Zero-point energy: 439.0 kJ/mol
Entropy at 298.15 K (vibrations below 60 cm^-1 counted as 60): 472.5 J/(mol K)
Rotational constants (GHz): 1.546, 0.358, 0.323

21
CSC[C@@H](C)OC(=O)CBr C6H11BrO2S
C 2.06 -1.80 -0.67
S 0.29 -2.08 -0.90
C -0.19 -0.49 -1.60
C -0.09 0.69 -0.65
C -0.63 1.96 -1.28
O -0.91 0.42 0.50
C -0.29 0.10 1.64
O 0.90 0.10 1.81
C -1.28 -0.23 2.72
Br -2.08 1.42 3.38
H 2.24 -1.07 0.11
H 2.52 -1.50 -1.60
H 2.48 -2.76 -0.36
H 0.41 -0.29 -2.48
H -1.23 -0.62 -1.91
H 0.93 0.83 -0.31
H -1.67 1.84 -1.56
H -0.05 2.21 -2.17
H -0.55 2.79 -0.58
H -0.78 -0.69 3.56
H -2.09 -0.83 2.34

### CSC[C@@H](C)OC(=O)CCC(C)=O, C9H16O3S

Frequencies (harmonic, cm-1): 28, 63, 64, 77, 91, 102, 112, 129, 160, 191, 202, 227, 238, 248, 284, 348, 376, 445, 456, 473, 490, 592, 627, 645, 720, 780, 781, 818, 845, 898, 929, 944, 972, 979, 989, 999, 1036, 1076, 1098, 1129, 1169, 1196, 1201, 1249, 1260, 1280, 1300, 1363, 1370, 1379, 1385, 1399, 1410, 1414, 1453, 1459, 1465, 1472, 1475, 1487, 1489, 1495, 1510, 1772, 1800, 3041, 3042, 3043, 3046, 3048, 3064, 3086, 3094, 3103, 3119, 3123, 3136, 3136, 3144, 3147, 3161
Zero-point energy: 636.7 kJ/mol
Entropy at 298.15 K (vibrations below 60 cm^-1 counted as 60): 530.9 J/(mol K)
Rotational constants (GHz): 0.780, 0.660, 0.438

29
CSC[C@@H](C)OC(=O)CCC(C)=O C9H16O3S
C -1.26 -1.18 -2.15
S -0.17 0.25 -2.33
C 1.41 -0.48 -1.84
C 1.44 -1.13 -0.47
C 2.84 -1.60 -0.11
O 0.99 -0.15 0.47
C 0.44 -0.63 1.60
O 0.41 -1.80 1.89
C -0.10 0.48 2.46
C -0.66 1.65 1.67
C -1.80 1.25 0.76
C -2.39 2.34 -0.09
O -2.21 0.11 0.73
H -1.41 -1.43 -1.10
H -0.86 -2.03 -2.70
H -2.21 -0.89 -2.57
H 1.71 -1.22 -2.58
H 2.13 0.34 -1.88
H 0.76 -1.98 -0.43
H 3.19 -2.32 -0.84
H 2.84 -2.07 0.87
H 3.53 -0.75 -0.10
H -0.86 0.04 3.10
H 0.72 0.82 3.10
H -1.03 2.43 2.35
H 0.11 2.12 1.06
H -2.71 3.18 0.53
H -1.63 2.71 -0.78
H -3.23 1.95 -0.66

### CSC[C@@H](C)OC(=O)CCCl, C7H13ClO2S

Frequencies (harmonic, cm-1): 28, 48, 79, 85, 106, 115, 131, 183, 200, 225, 236, 265, 287, 333, 421, 468, 474, 582, 687, 722, 781, 787, 792, 837, 890, 932, 978, 981, 994, 1029, 1069, 1101, 1138, 1164, 1170, 1209, 1246, 1281, 1302, 1309, 1360, 1373, 1394, 1410, 1420, 1453, 1470, 1476, 1496, 1501, 1502, 1506, 1784, 3041, 3044, 3047, 3071, 3096, 3110, 3112, 3116, 3131, 3135, 3136, 3149, 3176
Zero-point energy: 515.4 kJ/mol
Entropy at 298.15 K (vibrations below 60 cm^-1 counted as 60): 493.4 J/(mol K)
Rotational constants (GHz): 1.292, 0.370, 0.324

24
CSC[C@@H](C)OC(=O)CCCl C7H13ClO2S
C -1.72 1.86 1.47
S -1.56 0.10 1.82
C 0.21 0.01 2.15
C 1.11 0.24 0.95
C 2.57 0.02 1.29
O 0.77 -0.72 -0.06
C 0.03 -0.29 -1.10
O -0.23 0.87 -1.31
C -0.39 -1.44 -1.97
C -1.19 -0.95 -3.16
Cl -1.65 -2.33 -4.19
H -1.32 2.45 2.29
H -2.78 2.06 1.37
H -1.23 2.11 0.53
H 0.47 0.72 2.94
H 0.38 -1.00 2.54
H 0.96 1.23 0.54
H 2.73 -1.00 1.64
H 3.20 0.19 0.42
H 2.88 0.71 2.08
H -0.98 -2.13 -1.36
H 0.49 -1.98 -2.29
H -2.11 -0.46 -2.85
H -0.62 -0.26 -3.77

### CSC[C@@H](C)OC(=O)CNC(C)=O, C8H15NO3S

Frequencies (harmonic, cm-1): 18, 38, 44, 57, 79, 96, 104, 128, 173, 182, 196, 210, 233, 246, 278, 329, 379, 442, 456, 475, 499, 581, 628, 639, 714, 724, 782, 830, 888, 925, 973, 980, 994, 997, 1016, 1023, 1062, 1071, 1138, 1162, 1182, 1235, 1244, 1253, 1277, 1287, 1360, 1373, 1394, 1402, 1418, 1425, 1453, 1476, 1481, 1490, 1496, 1500, 1500, 1506, 1555, 1741, 1785, 3041, 3045, 3048, 3055, 3059, 3094, 3097, 3111, 3132, 3135, 3137, 3145, 3148, 3148, 3638
Zero-point energy: 608.0 kJ/mol
Entropy at 298.15 K (vibrations below 60 cm^-1 counted as 60): 539.9 J/(mol K)
Rotational constants (GHz): 1.181, 0.317, 0.284

28
CSC[C@@H](C)OC(=O)CNC(C)=O C8H15NO3S
C -2.61 2.04 0.62
S -1.01 2.35 1.39
C -0.10 3.00 -0.03
C 0.19 2.00 -1.13
C 1.05 2.59 -2.22
O 0.93 0.90 -0.56
C 0.26 -0.23 -0.32
O -0.86 -0.47 -0.69
C 1.12 -1.19 0.46
N 0.41 -2.44 0.60
C 1.01 -3.51 1.17
C 0.17 -4.76 1.26
O 2.15 -3.46 1.59
H -2.54 1.23 -0.10
H -3.28 1.75 1.42
H -2.99 2.94 0.15
H -0.65 3.85 -0.45
H 0.84 3.38 0.37
H -0.74 1.60 -1.54
H 2.01 2.92 -1.81
H 1.24 1.86 -3.00
H 0.55 3.45 -2.67
H 1.34 -0.74 1.42
H 2.07 -1.33 -0.06
H -0.53 -2.48 0.25
H -0.81 -4.65 0.80
H 0.71 -5.57 0.78
H 0.05 -5.02 2.31